# Computed geometry and vibrations (isolated molecules, Å, at the energy minimum)

## c1ccc(Oc2cccc3cnnnc23)nc1, C12H8N4O

25
c1ccc(Oc2cccc3cnnnc23)nc1 C12H8N4O
C 2.960 -1.836 -0.448
C 0.548 0.500 1.034
H 4.375 0.425 0.302
C -2.983 0.065 0.688
C 1.342 1.561 1.379
C -3.909 -0.009 -0.333
C 1.131 -0.643 0.433
H 3.331 2.386 1.401
H 4.003 -1.954 -0.719
N 0.344 -1.723 0.143
H -4.932 -0.283 -0.118
N -1.271 0.690 -0.880
C 3.314 0.450 0.512
N 0.848 -2.772 -0.402
C -2.184 0.605 -1.859
O -0.780 0.515 1.365
H -4.199 0.209 -2.466
C 2.731 1.533 1.119
C -3.505 0.263 -1.641
H -3.227 -0.146 1.717
H 0.887 2.420 1.848
C -1.680 0.415 0.338
N 2.177 -2.847 -0.727
C 2.504 -0.651 0.167
H -1.825 0.826 -2.855

Frequencies (harmonic, cm-1): 36, 50, 64, 135, 167, 185, 255, 293, 313, 401, 419, 449, 460, 514, 525, 539, 561, 607, 638, 644, 698, 743, 754, 784, 792, 821, 834, 856, 881, 884, 922, 956, 963, 980, 996, 1006, 1010, 1062, 1068, 1121, 1126, 1159, 1175, 1206, 1254, 1268, 1283, 1304, 1327, 1330, 1376, 1414, 1465, 1471, 1500, 1508, 1588, 1625, 1635, 1648, 1667, 3164, 3185, 3190, 3198, 3204, 3215, 3219, 3226
Zero-point energy: 480 kJ/mol
Entropy at 298.15 K (vibrations below 60 cm^-1 counted as 60): 461.8 J/(mol K)
Rotational constants (GHz): 0.911, 0.370, 0.302

## c1ccc(Oc2cccc3oncc23)cc1, C13H9NO2

25
c1ccc(Oc2cccc3oncc23)cc1 C13H9NO2
H -1.053 0.909 -4.854
H -2.857 -0.411 2.002
H 0.378 -1.754 -1.802
C 0.226 -0.700 3.241
C -1.054 -0.133 0.881
C 0.516 0.339 -1.392
C 0.292 1.635 -1.828
H -0.451 2.843 -3.435
C -1.777 -0.421 2.055
C 0.185 -0.758 -2.174
N 2.374 -0.832 3.831
H 0.566 2.464 -1.192
H 3.240 -0.387 2.023
H -0.641 -1.393 -4.045
H -1.585 0.087 -0.033
C -0.615 0.749 -3.880
H -1.725 -0.929 4.157
C -1.167 -0.711 3.261
C -0.384 -0.546 -3.425
O 1.048 -0.949 4.281
C -0.276 1.836 -3.082
O 1.134 0.140 -0.166
C 0.975 -0.421 2.109
C 0.329 -0.132 0.900
C 2.321 -0.525 2.567

Frequencies (harmonic, cm-1): 12, 34, 71, 168, 188, 217, 254, 275, 410, 419, 437, 479, 529, 541, 583, 609, 623, 631, 647, 696, 710, 746, 793, 801, 827, 846, 868, 875, 892, 896, 931, 951, 979, 985, 1005, 1020, 1042, 1071, 1081, 1091, 1172, 1177, 1183, 1197, 1251, 1280, 1306, 1311, 1316, 1345, 1396, 1461, 1488, 1514, 1529, 1549, 1640, 1642, 1657, 1669, 3187, 3193, 3194, 3204, 3209, 3215, 3216, 3231, 3259
Zero-point energy: 498 kJ/mol
Entropy at 298.15 K (vibrations below 60 cm^-1 counted as 60): 449.6 J/(mol K)
Rotational constants (GHz): 1.492, 0.292, 0.267